Bond dissociation enthalpies (calculated, gas phase, 298.15 K, some bonds left out, machine-learned potential, ±0.5 kcal/mol)

CC(=O)NCNCc1ccccc1

bond: radicals formed; bond dissociation enthalpy (kcal/mol)
C-C: [CH3] + O=[C]NCNCc1ccccc1; 89.5
C-N: C[C]=O + [NH]CNCc1ccccc1; 97.4
C-N: CC([NH])=O + [CH2]NCc1ccccc1; 92.6
C-N: [CH2]NC(C)=O + [NH]Cc1ccccc1; 81.3
C-N: CC(=O)NC[NH] + [CH2]c1ccccc1; 73.1
C-H: [CH2]C(=O)NCNCc1ccccc1 + [H]; 98.4
N-H: CC(=O)[N]CNCc1ccccc1 + [H]; 107.7
C-H: CC(=O)N[CH]NCc1ccccc1 + [H]; 94.9
N-H: CC(=O)NC[N]Cc1ccccc1 + [H]; 98.3
C-H: CC(=O)NCN[CH]c1ccccc1 + [H]; 81.3
C-H: CC(=O)NCNCc1[c]cccc1 + [H]; 112.3
C-H: CC(=O)NCNCc1c[c]ccc1 + [H]; 112.4
C-H: CC(=O)NCNCc1cc[c]cc1 + [H]; 112.9

CC(=O)OCNCBr

C-C: [CH3] + O=[C]OCNCBr; 95.6
C-O: C[C]=O + [O]CNCBr; 100.8
C-O: CC([O])=O + [CH2]NCBr; 87.0
C-N: [CH2]OC(C)=O + [NH]CBr; 91.5
C-N: CC(=O)OC[NH] + [CH2]Br; 90.4
C-Br: [CH2]NCOC(C)=O + [Br]; 67.6
C-H: [CH2]C(=O)OCNCBr + [H]; 98.9
C-H: CC(=O)O[CH]NCBr + [H]; 98.7
N-H: CC(=O)OC[N]CBr + [H]; 103.4
C-H: CC(=O)OCN[CH]Br + [H]; 97.6